Enthalpies of isomers of C8H9NO3, calculated (gas phase, 298.15 K, ±0.5 kcal/mol):

| isomer | relative enthalpy (kcal/mol) |
| --- | --- |
| CC(=O)Oc1cccc(CO)n1 | 0.0 |
| COc1cccc(OC(C)=O)n1 | 1.7 |
| COC(=O)c1ccc(OC)nc1 | 4.5 |
| COC(=O)c1cccc(CO)n1 | 4.8 |
| CC(=O)Oc1ccncc1CO | 5.0 |
| CC(=O)Oc1cnccc1CO | 5.6 |
| COC(=O)c1cccc(OC)n1 | 6.7 |
| COC(=O)c1ccncc1CO | 7.3 |
| COC(=O)c1ccc(CO)cn1 | 9.2 |
| COc1ccncc1OC(C)=O | 13.6 |
| COc1cnccc1OC(C)=O | 15.2 |
| COC(=O)c1cnccc1OC | 15.9 |